Conformers (calculated, isolated molecules, atoms numbered as in the SMILES, hydrogens last, machine-learned potential, ±0.4 kJ/mol)

O=C(O)c1ccc(C(F)(F)F)cc1

conformer: shape | ΔE (kJ/mol)
1: O1-C2-O3-H14 0°; O1-C2-C4-C5 0°; C6-C7-C8-F9 -90° | 0.0
2: O1-C2-O3-H14 172°; O1-C2-C4-C5 -21°; C6-C7-C8-F9 -35° | 27.2

O=C(O)c1ccc(C2CC2)cc1

1: O1-C2-O3-H13 0°; O1-C2-C4-C5 -180°; C6-C7-C8-C9 -145° | 0.0
2: O1-C2-O3-H13 0°; O1-C2-C4-C5 180°; C6-C7-C8-C9 34° | 0.1
3: O1-C2-O3-H13 0°; O1-C2-C4-C5 -179°; C6-C7-C8-C9 -55° | 5.5
4: O1-C2-O3-H13 173°; O1-C2-C4-C5 -18°; C6-C7-C8-C9 -146° | 25.2
5: O1-C2-O3-H13 -173°; O1-C2-C4-C5 -160°; C6-C7-C8-C9 -50° | 30.3

O=C(O)c1ccc(CCO)cc1

1: O1-C2-O3-H13 0°; O1-C2-C4-C5 -180°; C6-C7-C8-C9 -94°; C7-C8-C9-O10 63°; C8-C9-O10-H20 -61° | 0.0
2: O1-C2-O3-H13 0°; O1-C2-C4-C5 -180°; C6-C7-C8-C9 89°; C7-C8-C9-O10 -180°; C8-C9-O10-H20 -180° | 4.0
3: O1-C2-O3-H13 0°; O1-C2-C4-C5 -1°; C6-C7-C8-C9 -95°; C7-C8-C9-O10 -67°; C8-C9-O10-H20 173° | 4.5
4: O1-C2-O3-H13 0°; O1-C2-C4-C5 1°; C6-C7-C8-C9 -76°; C7-C8-C9-O10 69°; C8-C9-O10-H20 -172° | 4.9
5: O1-C2-O3-H13 0°; O1-C2-C4-C5 1°; C6-C7-C8-C9 -93°; C7-C8-C9-O10 63°; C8-C9-O10-H20 68° | 7.7

O=C(O)c1ccc(CCl)cc1

1: O1-C2-O3-H12 0°; O1-C2-C4-C5 -180°; C6-C7-C8-Cl9 -89° | 0.0
2: O1-C2-O3-H12 172°; O1-C2-C4-C5 -21°; C6-C7-C8-Cl9 -98° | 25.8

O=C(O)c1ccc(OP(=O)(O)O)cc1

1: O1-C2-O3-H15 0°; O1-C2-C4-C5 0°; C6-C7-O8-P9 131°; C7-O8-P9-O10 62°; O8-P9-O11-H18 -111° | 0.0
2: O1-C2-O3-H15 0°; O1-C2-C4-C5 1°; C6-C7-O8-P9 138°; C7-O8-P9-O10 60°; O8-P9-O11-H18 -108° | 0.1
3: O1-C2-O3-H15 0°; O1-C2-C4-C5 0°; C6-C7-O8-P9 48°; C7-O8-P9-O10 -59°; O8-P9-O11-H18 106° | 0.2
4: O1-C2-O3-H15 0°; O1-C2-C4-C5 180°; C6-C7-O8-P9 -133°; C7-O8-P9-O10 -62°; O8-P9-O11-H18 114° | 0.3
5: O1-C2-O3-H15 0°; O1-C2-C4-C5 0°; C6-C7-O8-P9 171°; C7-O8-P9-O10 -175°; O8-P9-O11-H18 144° | 7.5

O=C(O)c1ccc([N+](=O)[O-])cc1

1: O1-C2-O3-H13 0°; O1-C2-C4-C5 -1°; C6-C7-N8-O9 0° | 0.0
2: O1-C2-O3-H13 -172°; O1-C2-C4-C5 23°; C6-C7-N8-O9 3° | 28.1